Calculated electron affinities of radicals (gas phase, 298.15 K, ±2 kJ/mol)

| radical | anion | electron affinity (kJ/mol) |
| --- | --- | --- |
| CS[CH]C(=O)SC | CS[CH-]C(=O)SC | 196.3 |
| CS[CH]C(=O)SCS(C)(=O)=O | CS[CH-]C(=O)SCS(C)(=O)=O | 262.1 |
| CSCC(=O)S[CH]S(C)(=O)=O | CSCC(=O)S[CH-]S(C)(=O)=O | 263.3 |
| [CH2]S(=O)(=O)CSC(=O)CSC | [CH2-]S(=O)(=O)CSC(=O)CSC | 247.9 |
| CS[CH]C(=O)SCc1ccc(Cl)cc1 | CS[CH-]C(=O)SCc1ccc(Cl)cc1 | 225.3 |
| CSCSC(=O)[CH]CC#N | CSCSC(=O)[CH-]CC#N | 273.0 |
| CSCSC(=O)C[CH]C#N | CSCSC(=O)C[CH-]C#N | 200.9 |
| CSCSC(=O)[CH]Cl | CSCSC(=O)[CH-]Cl | 247.7 |
| CSCSC(=O)[CH]c1ccncc1 | CSCSC(=O)[CH-]c1ccncc1 | 279.7 |
| [CH2]C(=O)SCSC | [CH2-]C(=O)SCSC | 232.4 |
| C[Si](C)(C)[CH]C(=O)SCC#N | C[Si](C)(C)[CH-]C(=O)SCC#N | 286.4 |
| C[Si](C)(C)CC(=O)S[CH]C#N | C[Si](C)(C)CC(=O)S[CH-]C#N | 205.2 |
| C[Si](C)(C)[CH]C(=O)SCCl | C[Si](C)(C)[CH-]C(=O)SCCl | 270.5 |
| C[Si](C)(C)[CH]C(=O)SCc1ccncc1 | C[Si](C)(C)[CH-]C(=O)SCc1ccncc1 | 267.7 |
| C[Si](C)(C)CSC(=O)[CH]OC(F)(F)F | C[Si](C)(C)CSC(=O)[CH-]OC(F)(F)F | 244.8 |
| Cc1ccc([CH]C(=O)SCBr)cc1 | Cc1ccc([CH-]C(=O)SCBr)cc1 | 246.3 |